Bond strengths, computed (isolated molecules, 298.15 K, some bonds left out, from a machine-learned potential, ±0.5 kcal/mol)

COC(=O)CC(C(=O)O)C(C)(C)C

| bond | radicals formed | bond dissociation enthalpy (kcal/mol) |
| --- | --- | --- |
| C-O | methyl radical, [CH3] + CC(C)(C)C(CC([O])=O)C(=O)O | 88.6 |
| C-O | methoxy radical, C[O] + CC(C)(C)C(C[C]=O)C(=O)O | 101.0 |
| C-C | CO[C]=O + [CH2]C(C(=O)O)C(C)(C)C | 94.1 |
| C-C | [CH2]C(=O)OC + CC(C)(C)[CH]C(=O)O | 79.2 |
| C-C | COC(=O)C[CH]C(C)(C)C + O=[C]O | 91.3 |
| C-O | COC(=O)CC([C]=O)C(C)(C)C + hydroxyl radical, [OH] | 108.9 |
| C-C | COC(=O)C[CH]C(=O)O + tert-butyl radical, C[C](C)C | 79.4 |
| C-C | COC(=O)CC([C](C)C)C(=O)O + methyl radical, [CH3] | 85.4 |
| C-H | [CH2]OC(=O)CC(C(=O)O)C(C)(C)C + hydrogen atom, [H] | 99.6 |
| C-H | COC(=O)[CH]C(C(=O)O)C(C)(C)C + hydrogen atom, [H] | 95.3 |
| C-H | COC(=O)C[C](C(=O)O)C(C)(C)C + hydrogen atom, [H] | 93.9 |
| O-H | COC(=O)CC(C([O])=O)C(C)(C)C + hydrogen atom, [H] | 109.6 |
| C-H | [CH2]C(C)(C)C(CC(=O)OC)C(=O)O + hydrogen atom, [H] | 101.7 |

CN(C)c1c[nH]c2cc(S)ccc12

| bond | radicals formed | bond dissociation enthalpy (kcal/mol) |
| --- | --- | --- |
| C-N | methyl radical, [CH3] + C[N]c1c[nH]c2cc(S)ccc12 | 64.7 |
| C-N | C[N]C + Sc1ccc2[c]c[nH]c2c1 | 99.7 |
| C-S | CN(C)c1c[nH]c2c[c]ccc12 + sulfanyl radical, [SH] | 87.9 |
| C-H | [CH2]N(C)c1c[nH]c2cc(S)ccc12 + hydrogen atom, [H] | 92.0 |
| C-H | CN(C)c1[c][nH]c2cc(S)ccc12 + hydrogen atom, [H] | 109.6 |
| N-H | CN(C)C1=C[N]c2cc(S)ccc21 + hydrogen atom, [H] | 80.0 |
| C-H | CN(C)c1c[nH]c2[c]c(S)ccc12 + hydrogen atom, [H] | 113.8 |
| S-H | CN(C)c1c[nH]c2cc([S])ccc12 + hydrogen atom, [H] | 77.5 |
| C-H | CN(C)c1c[nH]c2cc(S)[c]cc12 + hydrogen atom, [H] | 113.2 |
| C-H | CN(C)c1c[nH]c2cc(S)c[c]c12 + hydrogen atom, [H] | 112.3 |

C=CC=C(Cl)C(=O)C(C)C

| bond | radicals formed | bond dissociation enthalpy (kcal/mol) |
| --- | --- | --- |
| C-C | vinyl radical, [CH]=C + [CH]=C(Cl)C(=O)C(C)C | 117.9 |
| C-Cl | C=CC=[C]C(=O)C(C)C + chlorine atom, [Cl] | 94.3 |
| C-C | C=CC=[C]Cl + CC(C)[C]=O | 94.2 |
| C-C | C=CC=C(Cl)[C]=O + isopropyl radical, C[CH]C | 81.7 |
| C-C | C=CC=C(Cl)C(=O)[CH]C + methyl radical, [CH3] | 79.2 |
| C-H | [CH]=CC=C(Cl)C(=O)C(C)C + hydrogen atom, [H] | 112.7 |
| C-H | C=[C]C=C(Cl)C(=O)C(C)C + hydrogen atom, [H] | 96.0 |
| C-H | C=C[C]=C(Cl)C(=O)C(C)C + hydrogen atom, [H] | 103.5 |
| C-H | C=CC=C(Cl)C(=O)[C](C)C + hydrogen atom, [H] | 89.9 |
| C-H | [CH2]C(C)C(=O)C(Cl)=CC=C + hydrogen atom, [H] | 101.2 |

COC(Br)CO

| bond | radicals formed | bond dissociation enthalpy (kcal/mol) |
| --- | --- | --- |
| C-O | methyl radical, [CH3] + [O]C(Br)CO | 84.5 |
| C-O | methoxy radical, C[O] + OC[CH]Br | 90.1 |
| C-Br | CO[CH]CO + bromine atom, [Br] | 70.7 |
| C-C | CO[CH]Br + [CH2]O | 87.3 |
| C-O | [CH2]C(Br)OC + hydroxyl radical, [OH] | 93.0 |
| C-H | [CH2]OC(Br)CO + hydrogen atom, [H] | 98.8 |
| C-H | CO[C](Br)CO + hydrogen atom, [H] | 97.6 |
| O-H | COC(Br)C[O] + hydrogen atom, [H] | 107.0 |